Computed enthalpies of isomers (gas phase, 298.15 K)

**C18H14 (±3 kJ/mol)**

isomer,relative enthalpy (kJ/mol)
c1ccc(-c2ccc(-c3ccccc3)cc2)cc1,0
c1ccc(-c2cccc(-c3ccccc3)c2)cc1,0
C(=C\c1ccc2ccccc2c1)/c1ccccc1,29
c1ccc(-c2ccccc2-c2ccccc2)cc1,6
C=Cc1cccc2ccc(-c3ccccc3)cc12,39
C=Cc1ccc2cccc(-c3ccccc3)c2c1,37

**C14H25FN2O3 (±1.3 kJ/mol)**

isomer,relative enthalpy (kJ/mol)
CN[C@@]1(F)CO[C@@H](C)O[C@@H]1CCC[C@H]1C[C@@H](C(N)=O)C1,9
CN[C@@]1(F)CO[C@@H](C)O[C@@H]1CCC[C@H]1C[C@H](C(N)=O)C1,19
CN[C@@]1(F)CO[C@@H](C)O[C@H]1CCC[C@H]1C[C@@H](C(N)=O)C1,0
CN[C@@]1(F)CO[C@H](C)O[C@@H]1CCC[C@H]1C[C@@H](C(N)=O)C1,12